Relaxed molecules, calculated positions (Å). Atoms in the order of the SMILES, hydrogens last

## OC1=CCC[C@@H]1CF

atom x y z
O1 -1.600 -0.115 -1.833
C2 -0.916 0.234 -0.711
C3 -0.869 1.459 -0.185
C4 -0.020 1.490 1.053
C5 0.282 -0.001 1.332
C6 -0.116 -0.779 0.061
C7 1.093 -1.249 -0.718
F8 0.669 -1.882 -1.893
H9 -1.227 -0.935 -2.168
H10 -1.348 2.324 -0.618
H11 -0.526 1.954 1.899
H12 0.896 2.063 0.886
H13 -0.319 -0.352 2.168
H14 1.327 -0.167 1.597
H15 -0.724 -1.656 0.294
H16 1.725 -0.411 -1.011
H17 1.676 -1.977 -0.155

## COC(=O)[C@@H]1CCC=C[C@@H]1c1cccs1

atom x y z
C1 -3.730 0.491 -0.165
O2 -2.424 0.631 -0.732
C3 -1.655 -0.470 -0.633
O4 -2.041 -1.505 -0.154
C5 -0.281 -0.219 -1.200
C6 0.568 -1.479 -1.211
C7 1.851 -1.226 -1.994
C8 2.479 0.088 -1.632
C9 1.856 1.040 -0.934
C10 0.436 0.926 -0.445
C11 0.412 0.755 1.053
C12 1.319 0.106 1.848
C13 0.968 0.122 3.225
C14 -0.198 0.792 3.458
S15 -0.870 1.400 2.007
H16 -3.654 0.257 0.894
H17 -4.217 1.449 -0.313
H18 -4.278 -0.301 -0.669
H19 -0.426 0.131 -2.227
H20 0.798 -1.755 -0.181
H21 0.007 -2.306 -1.640
H22 2.567 -2.031 -1.819
H23 1.643 -1.239 -3.068
H24 3.496 0.265 -1.961
H25 2.380 1.952 -0.679
H26 -0.086 1.855 -0.684
H27 2.212 -0.353 1.453
H28 1.556 -0.337 4.005
H29 -0.692 0.962 4.399

## CO[C@@](O)(C#N)CC(C)=O

atom x y z
C1 1.574 1.538 -1.441
O2 0.585 0.626 -0.969
C3 0.083 0.927 0.301
O4 1.066 1.013 1.277
C5 -0.602 2.252 0.272
N6 -1.182 3.250 0.210
C7 -0.948 -0.163 0.592
C8 -0.292 -1.531 0.675
C9 -1.031 -2.675 0.054
O10 0.775 -1.679 1.238
H11 1.867 1.177 -2.420
H12 2.433 1.555 -0.775
H13 1.157 2.543 -1.530
H14 1.313 0.096 1.479
H15 -1.713 -0.148 -0.180
H16 -1.422 0.044 1.552
H17 -2.063 -2.687 0.404
H18 -1.059 -2.522 -1.026
H19 -0.538 -3.613 0.284

## COC(Cc1ccc([N+](=O)[O-])cc1)OC

atom x y z
C1 0.847 -1.516 2.629
O2 0.705 -0.355 1.827
C3 1.548 -0.362 0.712
C4 1.118 0.800 -0.175
C5 -0.223 0.544 -0.804
C6 -1.399 0.878 -0.131
C7 -2.640 0.610 -0.691
C8 -2.687 -0.001 -1.935
N9 -3.994 -0.283 -2.538
O10 -4.990 0.052 -1.914
O11 -4.009 -0.835 -3.628
C12 -1.540 -0.348 -2.631
C13 -0.309 -0.068 -2.054
O14 2.905 -0.321 1.066
C15 3.301 0.846 1.767
H16 0.097 -1.452 3.411
H17 1.841 -1.570 3.073
H18 0.675 -2.416 2.033
H19 1.447 -1.310 0.172
H20 1.877 0.930 -0.946
H21 1.081 1.706 0.429
H22 -1.340 1.339 0.844
H23 -3.558 0.863 -0.186
H24 -1.623 -0.820 -3.597
H25 0.598 -0.327 -2.586
H26 2.629 1.055 2.600
H27 3.341 1.715 1.108
H28 4.299 0.648 2.148

## C#CC/C(=C/[N+](=O)[O-])C1CC1

C4=C5 Z: C9 and N6 on the same side

atom x y z
C1 -2.631 -1.354 1.028
C2 -2.004 -0.345 0.832
C3 -1.254 0.887 0.580
C4 -0.046 0.681 -0.312
C5 -0.118 1.270 -1.514
N6 0.900 1.227 -2.542
O7 0.709 1.969 -3.500
O8 1.862 0.479 -2.425
C9 1.110 -0.074 0.209
C10 1.130 -0.643 1.605
C11 1.016 -1.571 0.439
H12 -3.183 -2.244 1.202
H13 -0.921 1.305 1.531
H14 -1.925 1.615 0.123
H15 -0.959 1.859 -1.840
H16 2.060 0.243 -0.187
H17 2.071 -0.591 2.130
H18 0.254 -0.528 2.225
H19 0.056 -2.034 0.271
H20 1.875 -2.150 0.143

## Cc1ccc(C[SiH2]CC#N)cc1

atom x y z
C1 -1.131 1.323 3.454
C2 -0.436 0.741 2.256
C3 -0.170 -0.625 2.174
C4 0.499 -1.161 1.080
C5 0.932 -0.345 0.034
C6 1.601 -0.932 -1.179
Si7 0.323 -1.649 -2.341
C8 -0.978 -0.322 -2.707
C9 -0.351 0.888 -3.210
N10 0.208 1.827 -3.590
C11 0.664 1.022 0.113
C12 -0.008 1.553 1.207
H13 -1.846 0.617 3.874
H14 -0.415 1.573 4.236
H15 -1.665 2.235 3.192
H16 -0.494 -1.279 2.974
H17 0.687 -2.227 1.039
H18 2.305 -1.717 -0.898
H19 2.165 -0.166 -1.713
H20 -0.379 -2.784 -1.709
H21 0.921 -2.085 -3.618
H22 -1.697 -0.693 -3.438
H23 -1.515 -0.087 -1.787
H24 0.982 1.675 -0.690
H25 -0.203 2.618 1.244